Enthalpies of homolysis (computed, isolated molecules, 298.15 K, ±0.02 eV)

C=CC(=C)C

{"bond": "C-H", "radicals_formed": "[CH2]C(=C)C=C + [H]", "enthalpy_of_homolysis_ev": 3.938}
{"bond": "C-C", "radicals_formed": "C=[C]C=C + [CH3]", "enthalpy_of_homolysis_ev": 4.014}
{"bond": "C-H", "radicals_formed": "C=[C]C(=C)C + [H]", "enthalpy_of_homolysis_ev": 4.464}
{"bond": "C-H", "radicals_formed": "[CH]=CC(=C)C + [H]", "enthalpy_of_homolysis_ev": 4.824}
{"bond": "C-H", "radicals_formed": "[CH]=C(C)C=C + [H]", "enthalpy_of_homolysis_ev": 4.885}
{"bond": "C-C", "radicals_formed": "[CH]=C + C=[C]C", "enthalpy_of_homolysis_ev": 4.903}

O=C1CC(F)CCN1F

{"bond": "F-N", "radicals_formed": "O=C1CC(F)CC[N]1 + [F]", "enthalpy_of_homolysis_ev": 3.112}
{"bond": "C-H", "radicals_formed": "O=C1CC(F)C[CH]N1F + [H]", "enthalpy_of_homolysis_ev": 4.153}
{"bond": "C-H", "radicals_formed": "O=C1[CH]C(F)CCN1F + [H]", "enthalpy_of_homolysis_ev": 4.220}
{"bond": "C-H", "radicals_formed": "O=C1C[C](F)CCN1F + [H]", "enthalpy_of_homolysis_ev": 4.315}
{"bond": "C-H", "radicals_formed": "O=C1CC(F)[CH]CN1F + [H]", "enthalpy_of_homolysis_ev": 4.434}
{"bond": "C-F", "radicals_formed": "O=C1C[CH]CCN1F + [F]", "enthalpy_of_homolysis_ev": 4.945}

C[Si](C)(C)C1CCO1

{"bond": "C-Si", "radicals_formed": "C[Si](C)C + [CH]1CCO1", "enthalpy_of_homolysis_ev": 3.598}
{"bond": "C-H", "radicals_formed": "C[Si](C)(C)[C]1CCO1 + [H]", "enthalpy_of_homolysis_ev": 3.805}
{"bond": "C-Si", "radicals_formed": "[CH3] + C[Si](C)C1CCO1", "enthalpy_of_homolysis_ev": 4.002}
{"bond": "C-H", "radicals_formed": "C[Si](C)(C)C1C[CH]O1 + [H]", "enthalpy_of_homolysis_ev": 4.085}
{"bond": "C-H", "radicals_formed": "C[Si](C)(C)C1[CH]CO1 + [H]", "enthalpy_of_homolysis_ev": 4.301}
{"bond": "C-H", "radicals_formed": "[CH2][Si](C)(C)C1CCO1 + [H]", "enthalpy_of_homolysis_ev": 4.397}

CNC(=O)C(N)N

{"bond": "C-N", "radicals_formed": "CNC(=O)[CH]N + [NH2]", "enthalpy_of_homolysis_ev": 3.233}
{"bond": "C-H", "radicals_formed": "CNC(=O)[C](N)N + [H]", "enthalpy_of_homolysis_ev": 3.571}
{"bond": "C-C", "radicals_formed": "CN[C]=O + N[CH]N", "enthalpy_of_homolysis_ev": 3.621}
{"bond": "C-H", "radicals_formed": "[CH2]NC(=O)C(N)N + [H]", "enthalpy_of_homolysis_ev": 4.041}
{"bond": "C-N", "radicals_formed": "[CH3] + [NH]C(=O)C(N)N", "enthalpy_of_homolysis_ev": 4.262}
{"bond": "C-N", "radicals_formed": "C[NH] + NC(N)[C]=O", "enthalpy_of_homolysis_ev": 4.329}
{"bond": "N-H", "radicals_formed": "CNC(=O)C([NH])N + [H]", "enthalpy_of_homolysis_ev": 4.357}
{"bond": "N-H", "radicals_formed": "C[N]C(=O)C(N)N + [H]", "enthalpy_of_homolysis_ev": 4.780}

CC(C)(N)CC(=O)O

{"bond": "C-C", "radicals_formed": "C[C](C)N + [CH2]C(=O)O", "enthalpy_of_homolysis_ev": 3.480}
{"bond": "C-C", "radicals_formed": "[CH3] + C[C](N)CC(=O)O", "enthalpy_of_homolysis_ev": 3.599}
{"bond": "C-N", "radicals_formed": "C[C](C)CC(=O)O + [NH2]", "enthalpy_of_homolysis_ev": 3.792}
{"bond": "C-C", "radicals_formed": "[CH2]C(C)(C)N + O=[C]O", "enthalpy_of_homolysis_ev": 4.106}
{"bond": "C-H", "radicals_formed": "CC(C)(N)[CH]C(=O)O + [H]", "enthalpy_of_homolysis_ev": 4.189}
{"bond": "N-H", "radicals_formed": "CC(C)([NH])CC(=O)O + [H]", "enthalpy_of_homolysis_ev": 4.444}
{"bond": "C-H", "radicals_formed": "[CH2]C(C)(N)CC(=O)O + [H]", "enthalpy_of_homolysis_ev": 4.445}
{"bond": "C-O", "radicals_formed": "CC(C)(N)C[C]=O + [OH]", "enthalpy_of_homolysis_ev": 4.793}
{"bond": "O-H", "radicals_formed": "CC(C)(N)CC([O])=O + [H]", "enthalpy_of_homolysis_ev": 4.815}

C#CC=CP

{"bond": "P-H", "radicals_formed": "C#CC=C[PH] + [H]", "enthalpy_of_homolysis_ev": 3.261}
{"bond": "C-P", "radicals_formed": "[CH]=CC#C + [PH2]", "enthalpy_of_homolysis_ev": 3.658}
{"bond": "C-H", "radicals_formed": "C#C[C]=CP + [H]", "enthalpy_of_homolysis_ev": 4.350}
{"bond": "C-H", "radicals_formed": "C#CC=[C]P + [H]", "enthalpy_of_homolysis_ev": 4.562}
{"bond": "C-H", "radicals_formed": "[C]#CC=CP + [H]", "enthalpy_of_homolysis_ev": 5.617}
{"bond": "C-C", "radicals_formed": "[C]#C + [CH]=CP", "enthalpy_of_homolysis_ev": 5.939}